**Electron affinities of radicals, computed (gas phase, 298.15 K, ±0.5 kcal/mol)**

radical: anion | electron affinity (kcal/mol)
CCc1ccccc1C[NH]: CCc1ccccc1C[NH-] | 24.3
[NH]CCOC(=O)CCO: [NH-]CCOC(=O)CCO | 28.0
NCCOC(=O)[CH]CO: NCCOC(=O)[CH-]CO | 48.3
NCCOC(=O)CC[O]: NCCOC(=O)CC[O-] | 59.4
FC1=CC(C(F)(F)F)=N[N]1: Fc1cc(C(F)(F)F)n[n-]1 | 87.5
CCCC(=S)c1ccc([NH])cc1: CCCC(=S)c1ccc([NH-])cc1 | 61.9
[NH]N1CC(Br)CC1=O: [NH-]N1CC(Br)CC1=O | 29.8
[NH]c1c[nH]c2cc(F)ccc12: [NH-]c1c[nH]c2cc(F)ccc12 | 27.2
NC1=C[N]c2cc(F)ccc21: Nc1c[n-]c2cc(F)ccc12 | 45.9
CC(CC([O])=O)O[N+](=O)[O-]: CC(CC(=O)[O-])O[N+](=O)[O-] | 91.5
C[N]c1cccnc1F: C[N-]c1cccnc1F | 47.2